Bond dissociation enthalpies of OB(O)c1ncccn1 (calculated, gas phase, 298.15 K, ±2 kJ/mol)

| bond | radicals formed | bond dissociation enthalpy (kJ/mol) |
| --- | --- | --- |
| B-O | [OH] (hydroxyl radical) + O[B]c1ncccn1 | 645 |
| O-H | [O]B(O)c1ncccn1 + [H] (hydrogen atom) | 496 |
| C-B | O[B]O + [c]1ncccn1 | 483 |
| C-H | OB(O)c1nc[c]cn1 + [H] (hydrogen atom) | 478 |
| C-H | OB(O)c1n[c]ccn1 + [H] (hydrogen atom) | 447 |